Electron affinities of radicals (computed, isolated molecules, 298.15 K, ±2 kJ/mol)

| radical | anion | electron affinity (kJ/mol) |
| --- | --- | --- |
| N#Cc1ccc(C2CCC=CC2CC[O])cc1 | N#Cc1ccc(C2CCC=CC2CC[O-])cc1 | 239.6 |
| [CH2]C(=O)OCN(C)C(=O)CN(C)C | [CH2-]C(=O)OCN(C)C(=O)CN(C)C | 198.7 |
| CC(=O)OCN(C)C(=O)[CH]N(C)C | CC(=O)OCN(C)C(=O)[CH-]N(C)C | 128.2 |
| [O]B(O)C1CCCO1 | [O-]B(O)C1CCCO1 | 282.2 |
| [O]C(=O)c1cc(CO)ccn1 | O=C([O-])c1cc(CO)ccn1 | 349.9 |
| [O]Cc1ccnc(C(=O)O)c1 | O=C(O)c1cc(C[O-])ccn1 | 270.1 |